**Bond lengths and angles (computed, isolated molecules, atoms numbered as in the SMILES, hydrogens last)**

CN(C)c1ccc(CN)[nH]1

bond: length (Å)
C1-N2: 1.450
N2-C3: 1.458
N2-C4: 1.402
C4:C5: 1.377
C5:C6: 1.429
C6:C7: 1.370
C7-C8: 1.489
C8-N9: 1.467
C7:N10: 1.374
N10:C4: 1.369
C1-H11: 1.099
C1-H12: 1.088
C1-H13: 1.087
C3-H14: 1.089
C3-H15: 1.087
C3-H16: 1.098
C5-H17: 1.075
C6-H18: 1.077
C8-H19: 1.092
C8-H20: 1.094
N9-H21: 1.012
N9-H22: 1.011
N10-H23: 1.004

angle: value (degrees)
C1-N2-C3: 110.9
C1-N2-C4: 112.4
C3-N2-C4: 113.4
N2-C4-C5: 132.0
N2-C4-N10: 120.2
C5-C4-N10: 107.8
C4-C5-C6: 107.0
C5-C6-C7: 107.7
C6-C7-C8: 132.3
C6-C7-N10: 107.5
C8-C7-N10: 120.2
C7-C8-N9: 109.8
C7-N10-C4: 110.1

CN(C)c1ccc(Cc2ccccc2)[nH]1

bond: length (Å)
C1-N2: 1.458
N2-C3: 1.450
N2-C4: 1.401
C4:C5: 1.374
C5:C6: 1.431
C6:C7: 1.368
C7-C8: 1.492
C8-C9: 1.511
C9:C10: 1.392
C10:C11: 1.393
C11:C12: 1.388
C12:C13: 1.393
C13:C14: 1.388
C7:N15: 1.379
N15:C4: 1.372
C14:C9: 1.397
C1-H16: 1.098
C1-H17: 1.087
C1-H18: 1.089
C3-H19: 1.087
C3-H20: 1.099
C3-H21: 1.088
C5-H22: 1.075
C6-H23: 1.077
C8-H24: 1.093
C8-H25: 1.091
C10-H26: 1.083
C11-H27: 1.081
C12-H28: 1.081
C13-H29: 1.081
C14-H30: 1.083
N15-H31: 1.004

angle: value (degrees)
C1-N2-C3: 111.1
C1-N2-C4: 113.6
C3-N2-C4: 112.5
N2-C4-C5: 132.1
N2-C4-N15: 119.9
C5-C4-N15: 107.9
C4-C5-C6: 106.9
C5-C6-C7: 108.0
C6-C7-C8: 131.7
C6-C7-N15: 107.3
C8-C7-N15: 121.0
C7-C8-C9: 113.0
C8-C9-C10: 120.9
C8-C9-C14: 120.4